Computed enthalpies of homolysis (gas phase, 298.15 K, some bonds left out, ±0.02 eV)

**CN(C)COC(=O)CC1CC1**

bond	radicals formed	enthalpy of homolysis (eV)
C-N	[CH3] + C[N]COC(=O)CC1CC1	3.537
C-N	C[N]C + [CH2]OC(=O)CC1CC1	3.626
C-O	[CH2]N(C)C + [O]C(=O)CC1CC1	3.697
C-C	CN(C)CO[C]=O + [CH2]C1CC1	3.836
C-H	CN(C)COC(=O)[CH]C1CC1 + [H]	3.914
C-H	[CH2]N(C)COC(=O)CC1CC1 + [H]	4.061
C-C	[CH2]C(=O)OCN(C)C + [CH]1CC1	4.109
C-H	CN(C)[CH]OC(=O)CC1CC1 + [H]	4.174
C-O	CN(C)C[O] + O=[C]CC1CC1	4.324
C-H	CN(C)COC(=O)C[C]1CC1 + [H]	4.644
C-H	CN(C)COC(=O)CC1[CH]C1 + [H]	4.722

**CN(C)COC(=O)CCc1ccccc1**

bond	radicals formed	enthalpy of homolysis (eV)
C-C	[CH2]C(=O)OCN(C)C + [CH2]c1ccccc1	3.282
C-N	[CH3] + C[N]COC(=O)CCc1ccccc1	3.560
C-N	C[N]C + [CH2]OC(=O)CCc1ccccc1	3.687
C-O	[CH2]N(C)C + [O]C(=O)CCc1ccccc1	3.773
C-H	CN(C)COC(=O)C[CH]c1ccccc1 + [H]	3.861
C-C	CN(C)CO[C]=O + [CH2]Cc1ccccc1	4.062
C-H	[CH2]N(C)COC(=O)CCc1ccccc1 + [H]	4.072
C-H	CN(C)[CH]OC(=O)CCc1ccccc1 + [H]	4.238
C-H	CN(C)COC(=O)[CH]Cc1ccccc1 + [H]	4.273
C-O	CN(C)C[O] + O=[C]CCc1ccccc1	4.389
C-C	[CH2]CC(=O)OCN(C)C + [c]1ccccc1	4.521
C-H	CN(C)COC(=O)CCc1c[c]ccc1 + [H]	4.880
C-H	CN(C)COC(=O)CCc1cc[c]cc1 + [H]	4.894
C-H	CN(C)COC(=O)CCc1[c]cccc1 + [H]	4.915

**CN(C)COC(=O)CCl**

bond	radicals formed	enthalpy of homolysis (eV)
C-Cl	[CH2]C(=O)OCN(C)C + [Cl]	3.302
C-N	[CH3] + C[N]COC(=O)CCl	3.528
C-N	C[N]C + [CH2]OC(=O)CCl	3.641
C-C	CN(C)CO[C]=O + [CH2]Cl	3.704
C-O	[CH2]N(C)C + [O]C(=O)CCl	3.734
C-H	CN(C)COC(=O)[CH]Cl + [H]	3.950
C-H	[CH2]N(C)COC(=O)CCl + [H]	4.072
C-H	CN(C)[CH]OC(=O)CCl + [H]	4.160
C-O	CN(C)C[O] + O=[C]CCl	4.251

**CN(C)COC(=O)CN**

bond	radicals formed	enthalpy of homolysis (eV)
C-H	CN(C)COC(=O)[CH]N + [H]	3.514
C-N	[CH2]C(=O)OCN(C)C + [NH2]	3.567
C-N	[CH3] + C[N]COC(=O)CN	3.595
C-N	C[N]C + [CH2]OC(=O)CN	3.620
C-C	CN(C)CO[C]=O + [CH2]N	3.661
C-H	[CH2]N(C)COC(=O)CN + [H]	4.073
C-H	CN(C)[CH]OC(=O)CN + [H]	4.158
C-O	CN(C)C[O] + NC[C]=O	4.295
N-H	CN(C)COC(=O)C[NH] + [H]	4.355

**CN(C)COC(=O)CN(C)C**

bond	radicals formed	enthalpy of homolysis (eV)
C-N	[CH2]C(=O)OCN(C)C + C[N]C	3.209
C-N	C[N]CC(=O)OCN(C)C + [CH3]	3.461
C-C	CN(C)CO[C]=O + [CH2]N(C)C	3.526
C-N	[CH3] + C[N]COC(=O)CN(C)C	3.541
C-H	CN(C)[CH]C(=O)OCN(C)C + [H]	3.548
C-N	C[N]C + [CH2]OC(=O)CN(C)C	3.614
C-H	[CH2]N(C)CC(=O)OCN(C)C + [H]	3.989
C-H	[CH2]N(C)COC(=O)CN(C)C + [H]	4.071
C-H	CN(C)[CH]OC(=O)CN(C)C + [H]	4.192
C-O	CN(C)C[O] + CN(C)C[C]=O	4.219

**CN(C)COC(=O)COO**

bond	radicals formed	enthalpy of homolysis (eV)
O-O	CN(C)COC(=O)C[O] + [OH]	2.067
C-O	[CH2]C(=O)OCN(C)C + [O]O	2.858
C-N	[CH3] + C[N]COC(=O)COO	3.574
C-N	C[N]C + [CH2]OC(=O)COO	3.656
C-O	[CH2]N(C)C + [O]C(=O)COO	3.843
O-H	CN(C)COC(=O)CO[O] + [H]	3.898
C-H	CN(C)COC(=O)[CH]OO + [H]	3.924
C-H	[CH2]N(C)COC(=O)COO + [H]	4.082
C-H	CN(C)[CH]OC(=O)COO + [H]	4.248
C-O	CN(C)C[O] + O=[C]COO	4.363